## Bond lengths and angles of S[C@H](Br)Cc1cccs1 (computed, isolated molecules, atoms numbered as in the SMILES, hydrogens last)

| bond | length (Å) |
| --- | --- |
| S1-C2 | 1.789 |
| C2-Br3 | 1.966 |
| C2-C4 | 1.531 |
| C4-C5 | 1.496 |
| C5:C6 | 1.369 |
| C6:C7 | 1.421 |
| C7:C8 | 1.366 |
| C8:S9 | 1.710 |
| S9:C5 | 1.723 |

| angle | value (degrees) |
| --- | --- |
| S1-C2-Br3 | 112.6 |
| S1-C2-C4 | 115.4 |
| Br3-C2-C4 | 110.0 |
| C2-C4-C5 | 115.8 |
| C4-C5-C6 | 128.3 |
| C4-C5-S9 | 121.2 |
| C6-C5-S9 | 110.5 |
| C5-C6-C7 | 113.1 |
| C6-C7-C8 | 112.4 |
| C7-C8-S9 | 111.5 |
| C8-S9-C5 | 92.5 |